A molecule relaxed and distorted, calculated positions (Å). Atoms in the order of the SMILES, hydrogens last

CC#CC[C@H](O)[C@H](O)[N+](=O)[O-]

Relaxed:
atom x y z
C1 -1.223 1.243 2.783
C2 -0.666 1.299 1.436
C3 -0.156 1.334 0.343
C4 0.409 1.239 -1.001
C5 0.103 -0.119 -1.642
O6 -1.241 -0.504 -1.463
C7 1.022 -1.273 -1.213
O8 0.558 -2.470 -1.684
N9 1.118 -1.313 0.310
O10 2.070 -0.741 0.813
O11 0.219 -1.874 0.911
H12 -0.991 0.283 3.240
H13 -0.800 2.029 3.404
H14 -2.304 1.365 2.764
H15 1.488 1.398 -0.971
H16 -0.024 2.015 -1.633
H17 0.251 -0.040 -2.720
H18 -1.476 -0.309 -0.547
H19 2.047 -1.116 -1.536
H20 -0.404 -2.444 -1.594

40.6 kcal/mol higher:
atom x y z
C1 -1.233 1.233 2.810
C2 -0.679 1.267 1.470
C3 -0.104 1.311 0.444
C4 0.335 1.246 -1.102
C5 0.038 -0.200 -1.706
O6 -1.263 -0.523 -1.404
C7 1.087 -1.380 -1.283
O8 0.653 -2.494 -1.655
N9 1.149 -1.343 0.277
O10 2.085 -0.791 0.809
O11 0.195 -1.854 0.902
H12 -0.959 0.296 3.309
H13 -0.777 2.007 3.411
H14 -2.246 1.360 2.748
H15 1.450 1.414 -0.945
H16 -0.038 2.051 -1.631
H17 0.277 -0.045 -2.709
H18 -1.491 -0.291 -0.561
H19 2.056 -1.169 -1.511
H20 -0.386 -2.484 -1.626